Bond dissociation enthalpy by substituent (calculated, isolated molecules, 298.15 K, from a machine-learned potential, ±0.5 kcal/mol):

substituent: molecule; product; bond dissociation enthalpy (kcal/mol)
fluoro: C#CCOC(=O)C(N)F; C#CCOC(=O)[CH]F + [NH2]; 88.8
amino: C#CCOC(=O)C(N)N; C#CCOC(=O)[CH]N + [NH2]; 69.3
acetyl: C#CCOC(=O)C(N)C(C)=O; C#CCOC(=O)[CH]C(C)=O + [NH2]; 79.4
dimethylamino: C#CCOC(=O)C(N)N(C)C; C#CCOC(=O)[CH]N(C)C + [NH2]; 70.0
carboxy: C#CCOC(=O)C(N)C(=O)O; C#CCOC(=O)[CH]C(=O)O + [NH2]; 79.5
carbamoyl: C#CCOC(=O)C(N)C(N)=O; C#CCOC(=O)[CH]C(N)=O + [NH2]; 79.0
nitro: C#CCOC(=O)C(N)[N+](=O)[O-]; C#CCOC(=O)[CH][N+](=O)[O-] + [NH2]; 90.8
methylthio: C#CCOC(=O)C(N)SC; C#CCOC(=O)[CH]SC + [NH2]; 73.6
cyclopropyl: C#CCOC(=O)C(N)C1CC1; C#CCOC(=O)[CH]C1CC1 + [NH2]; 76.8
hydroxymethyl: C#CCOC(=O)C(N)CO; C#CCOC(=O)[CH]CO + [NH2]; 82.6
aminomethyl: C#CCOC(=O)C(N)CN; C#CCOC(=O)[CH]CN + [NH2]; 81.6
mercapto: C#CCOC(=O)C(N)S; C#CCOC(=O)[CH]S + [NH2]; 72.2
formyl: C#CCOC(=O)C(N)C=O; C#CCOC(=O)[CH]C=O + [NH2]; 77.9
H: C#CCOC(=O)CN; C#CCOC([CH2])=O + [NH2]; 82.4
methoxycarbonyl: C#CCOC(=O)C(N)C(=O)OC; C#CCOC(=O)[CH]C(=O)OC + [NH2]; 82.3
tert-butyl: C#CCOC(=O)C(N)C(C)(C)C; C#CCOC(=O)[CH]C(C)(C)C + [NH2]; 80.8
hydroxy: C#CCOC(=O)C(N)O; C#CCOC(=O)[CH]O + [NH2]; 75.4
phenyl: C#CCOC(=O)C(N)c1ccccc1; C#CCOC(=O)[CH]c1ccccc1 + [NH2]; 70.0
chloro: C#CCOC(=O)C(N)Cl; C#CCOC(=O)[CH]Cl + [NH2]; 83.5
isopropyl: C#CCOC(=O)C(N)C(C)C; C#CCOC(=O)[CH]C(C)C + [NH2]; 80.6
cyano: C#CCOC(=O)C(N)C#N; C#CCOC(=O)[CH]C#N + [NH2]; 75.2
acetamido: C#CCOC(=O)C(N)NC(C)=O; C#CCOC(=O)[CH]NC(C)=O + [NH2]; 70.5
methoxy: C#CCOC(=O)C(N)OC; C#CCOC(=O)[CH]OC + [NH2]; 79.3
methyl: C#CCOC(=O)C(C)N; C#CCOC(=O)[CH]C + [NH2]; 79.7
vinyl: C#CCOC(=O)C(N)C=C; C#CCOC(=O)[CH]C=C + [NH2]; 67.5
benzyl: C#CCOC(=O)C(N)Cc1ccccc1; C#CCOC(=O)[CH]Cc1ccccc1 + [NH2]; 81.4
ethynyl: C#CCOC(=O)C(N)C#C; C#C[CH]C(=O)OCC#C + [NH2]; 70.6
trifluoromethyl: C#CCOC(=O)C(N)C(F)(F)F; C#CCOC(=O)[CH]C(F)(F)F + [NH2]; 85.7
methylsulfonyl: C#CCOC(=O)C(N)S(C)(=O)=O; C#CCOC(=O)[CH]S(C)(=O)=O + [NH2]; 87.5
acetoxy: C#CCOC(=O)C(N)OC(C)=O; C#CCOC(=O)[CH]OC(C)=O + [NH2]; 83.6
bromo: C#CCOC(=O)C(N)Br; C#CCOC(=O)[CH]Br + [NH2]; 85.4
ethyl: C#CCOC(=O)C(N)CC; C#CCOC(=O)[CH]CC + [NH2]; 80.4